**House of single atoms of O and Si, Si8O8, calculated**

Start (Å):
Si -3.99 -0.02 0.02
O -2.19 0.02 -0.06
O -0.32 -0.08 -0.09
O 1.64 0.16 -0.06
Si 3.47 0.03 0.07
Si 3.98 1.37 -0.01
Si 4.01 3.27 -0.07
Si 3.98 5.15 0.01
Si 2.79 6.53 -0.04
O 1.60 7.84 0.04
O 0.14 9.18 0.01
Si -1.16 8.32 -0.06
O -2.39 6.96 -0.05
Si -3.86 5.54 0.05
O -4.09 3.73 0.02
O -4.02 1.92 0.00

Relaxed: Si7O5, O2 (oxygen) and SiO
Energy released: 3664 kJ/mol, ±2%

Heated to 2200 K, 1.5 ps at each temperature: Si8O8